Conformers, computed (isolated molecules, atoms numbered as in the SMILES, hydrogens last, from a machine-learned potential, ±0.1 kcal/mol)

CC(C)(C)[C@]1(Cc2nn[nH]n2)[C@H](NN)CO[C@H]1Cl:

conformer	shape	energy above the lowest (kcal/mol)
1	C1-C2-C5-C6 -49°; C2-C5-C6-C7 -62°; C5-C6-C7-N8 -60°; C5-C12-N13-N14 176°; C12-N13-N14-H33 161°; hydrogen bond N13-H···N8 2.22 Å	0.00
2	C1-C2-C5-C6 -57°; C2-C5-C6-C7 -135°; C5-C6-C7-N8 65°; C5-C12-N13-N14 175°; C12-N13-N14-H33 -83°	0.86
3	C1-C2-C5-C6 85°; C2-C5-C6-C7 -68°; C5-C6-C7-N8 -71°; C5-C12-N13-N14 173°; C12-N13-N14-H33 -85°	2.12
4	C1-C2-C5-C6 40°; C2-C5-C6-C7 59°; C5-C6-C7-N8 -119°; C5-C12-N13-N14 170°; C12-N13-N14-H33 -31°	2.46
5	C1-C2-C5-C6 -36°; C2-C5-C6-C7 -68°; C5-C6-C7-N8 -73°; C5-C12-N13-N14 -77°; C12-N13-N14-H33 158°	2.79

CC(C)(C)[C@]1(Cc2nn[nH]n2)[C@H](NN)CO[C@@H]1Cl:

conformer	shape	energy above the lowest (kcal/mol)
1	C1-C2-C5-C6 -72°; C2-C5-C6-C7 168°; C5-C6-C7-N8 83°; C5-C12-N13-N14 177°; C12-N13-N14-H33 87°	0.00
2	C1-C2-C5-C6 -42°; C2-C5-C6-C7 -62°; C5-C6-C7-N8 -71°; C5-C12-N13-N14 175°; C12-N13-N14-H33 -82°	0.47
3	C1-C2-C5-C6 78°; C2-C5-C6-C7 -62°; C5-C6-C7-N8 -71°; C5-C12-N13-N14 180°; C12-N13-N14-H33 170°	2.13
4	C1-C2-C5-C6 -162°; C2-C5-C6-C7 -63°; C5-C6-C7-N8 -64°; C5-C12-N13-N14 173°; C12-N13-N14-H33 -84°; hydrogen bond N13-H···N8 2.21 Å	2.47

CC(C)(C)[C@]1(Cc2nn[nH]n2)[C@@H](NN)CO[C@H]1Cl:

conformer	shape	energy above the lowest (kcal/mol)
1	C1-C2-C5-C6 46°; C2-C5-C6-C7 62°; C5-C6-C7-N8 -123°; C5-C12-N13-N14 -79°; C12-N13-N14-H33 99°	0.00
2	C1-C2-C5-C6 43°; C2-C5-C6-C7 60°; C5-C6-C7-N8 -118°; C5-C12-N13-N14 -174°; C12-N13-N14-H33 153°	0.09
3	C1-C2-C5-C6 -76°; C2-C5-C6-C7 60°; C5-C6-C7-N8 56°; C5-C12-N13-N14 -175°; C12-N13-N14-H33 -90°	0.20
4	C1-C2-C5-C6 -76°; C2-C5-C6-C7 60°; C5-C6-C7-N8 -119°; C5-C12-N13-N14 -176°; C12-N13-N14-H33 83°	0.82
5	C1-C2-C5-C6 -70°; C2-C5-C6-C7 62°; C5-C6-C7-N8 48°; C5-C12-N13-N14 -90°; C12-N13-N14-H33 -88°	2.26

CC(C)(C)[C@@]1(Cc2nn[nH]n2)[C@H](NN)CO[C@H]1Cl:

conformer	shape	energy above the lowest (kcal/mol)
1	C1-C2-C5-C6 77°; C2-C5-C6-C7 -171°; C5-C6-C7-N8 -82°; C5-C12-N13-N14 170°; C12-N13-N14-H33 89°; hydrogen bond N13-H···N8 2.24 Å	0.00
2	C1-C2-C5-C6 78°; C2-C5-C6-C7 -169°; C5-C6-C7-N8 96°; C5-C12-N13-N14 170°; C12-N13-N14-H33 89°	1.52
3	C1-C2-C5-C6 85°; C2-C5-C6-C7 -63°; C5-C6-C7-N8 112°; C5-C12-N13-N14 176°; C12-N13-N14-H33 -31°	2.19
4	C1-C2-C5-C6 -154°; C2-C5-C6-C7 -63°; C5-C6-C7-N8 114°; C5-C12-N13-N14 175°; C12-N13-N14-H33 -85°	2.90

CC(C)(C)[C@]1(Cl)C[C@H](C(F)(F)F)CC[C@@H]1C(=O)O:

conformer	shape	energy above the lowest (kcal/mol)
1	C1-C2-C5-Cl6 175°; C7-C8-C9-F10 178°; C14-C15-C16-O17 -66°; C15-C16-O18-H36 -176°; C2 on C5 equatorial; Cl6 on C5 axial; C9 on C8 equatorial; C16 on C15 axial	0.00
2	C1-C2-C5-Cl6 174°; C7-C8-C9-F10 59°; C14-C15-C16-O17 114°; C15-C16-O18-H36 178°; C2 on C5 equatorial; Cl6 on C5 axial; C9 on C8 equatorial; C16 on C15 axial	1.04
3	C1-C2-C5-Cl6 176°; C7-C8-C9-F10 59°; C14-C15-C16-O17 -68°; C15-C16-O18-H36 3°; C2 on C5 equatorial; Cl6 on C5 axial; C9 on C8 equatorial; C16 on C15 axial	5.21
4	C1-C2-C5-Cl6 -174°; C7-C8-C9-F10 -178°; C14-C15-C16-O17 -27°; C15-C16-O18-H36 -180°	6.47

CC(C)(C)[C@]1(Cl)CCC[C@H]1C(F)F:

conformer	shape	energy above the lowest (kcal/mol)
1	C1-C2-C5-Cl6 -45°; C9-C10-C11-F12 -158°	0.00
2	C1-C2-C5-Cl6 60°; C9-C10-C11-F12 -177°	0.78
3	C1-C2-C5-Cl6 -167°; C9-C10-C11-F12 58°	2.49
4	C1-C2-C5-Cl6 72°; C9-C10-C11-F12 78°	3.62
5	C1-C2-C5-Cl6 177°; C9-C10-C11-F12 177°	4.06